## Conformers (computed, isolated molecules, atoms numbered as in the SMILES, hydrogens last, ±0.1 kcal/mol)

### CC(=O)N1CCO[C@H](CO)C1

{"conformer": "1", "shape": "C1-C2-N4-C5 176°; O7-C8-C9-O10 -59°; C8-C9-O10-H22 54°", "delta_e_kcal_per_mol": 0.00}
{"conformer": "2", "shape": "C1-C2-N4-C5 176°; O7-C8-C9-O10 59°; C8-C9-O10-H22 -50°", "delta_e_kcal_per_mol": 0.06}

### CC(=O)N1CCO[C@H](F)C1

{"conformer": "1", "shape": "C1-C2-N4-C5 171°", "delta_e_kcal_per_mol": 0.00}
{"conformer": "2", "shape": "C1-C2-N4-C5 176°", "delta_e_kcal_per_mol": 2.70}
{"conformer": "3", "shape": "C1-C2-N4-C5 2°", "delta_e_kcal_per_mol": 3.24}
{"conformer": "4", "shape": "C1-C2-N4-C5 -179°", "delta_e_kcal_per_mol": 3.51}

### CC(=O)N1CCO[C@H](O)C1

{"conformer": "1", "shape": "C1-C2-N4-C5 171°; O7-C8-O9-H19 54°", "delta_e_kcal_per_mol": 0.00}
{"conformer": "2", "shape": "C1-C2-N4-C5 177°; O7-C8-O9-H19 52°", "delta_e_kcal_per_mol": 1.23}
{"conformer": "3", "shape": "C1-C2-N4-C5 -173°; O7-C8-O9-H19 -83°", "delta_e_kcal_per_mol": 1.67}
{"conformer": "4", "shape": "C1-C2-N4-C5 -5°; O7-C8-O9-H19 56°", "delta_e_kcal_per_mol": 1.83}

### CC(=O)N1CCO[C@H](S(C)(=O)=O)C1

{"conformer": "1", "shape": "C1-C2-N4-C5 178°; O7-C8-S9-C10 53°", "delta_e_kcal_per_mol": 0.00}
{"conformer": "2", "shape": "C1-C2-N4-C5 175°; O7-C8-S9-C10 -47°", "delta_e_kcal_per_mol": 0.80}
{"conformer": "3", "shape": "C1-C2-N4-C5 -6°; O7-C8-S9-C10 52°", "delta_e_kcal_per_mol": 1.26}
{"conformer": "4", "shape": "C1-C2-N4-C5 14°; O7-C8-S9-C10 53°", "delta_e_kcal_per_mol": 1.27}
{"conformer": "5", "shape": "C1-C2-N4-C5 -4°; O7-C8-S9-C10 56°", "delta_e_kcal_per_mol": 2.58}

### CC(=O)N1CCO[C@H](S)C1

{"conformer": "1", "shape": "C1-C2-N4-C5 -177°; O7-C8-S9-H19 -84°", "delta_e_kcal_per_mol": 0.00}
{"conformer": "2", "shape": "C1-C2-N4-C5 3°; O7-C8-S9-H19 62°", "delta_e_kcal_per_mol": 0.76}
{"conformer": "3", "shape": "C1-C2-N4-C5 175°; O7-C8-S9-H19 -65°", "delta_e_kcal_per_mol": 0.95}
{"conformer": "4", "shape": "C1-C2-N4-C5 -11°; O7-C8-S9-H19 -71°", "delta_e_kcal_per_mol": 1.36}
{"conformer": "5", "shape": "C1-C2-N4-C5 177°; O7-C8-S9-H19 70°", "delta_e_kcal_per_mol": 1.49}

### CC(=O)N[C@H]1CN(C(C)C)CCO1

{"conformer": "1", "shape": "C1-C2-N4-C5 -14°; C2-N4-C5-C6 169°; C6-N7-C8-C9 60°; N4 on C5 axial; C8 on N7 equatorial", "delta_e_kcal_per_mol": 0.00}
{"conformer": "2", "shape": "C1-C2-N4-C5 176°; C2-N4-C5-C6 80°; C6-N7-C8-C9 -72°; N4 on C5 equatorial; C8 on N7 equatorial", "delta_e_kcal_per_mol": 0.47}
{"conformer": "3", "shape": "C1-C2-N4-C5 175°; C2-N4-C5-C6 81°; C6-N7-C8-C9 -164°; N4 on C5 equatorial; C8 on N7 equatorial", "delta_e_kcal_per_mol": 0.54}
{"conformer": "4", "shape": "C1-C2-N4-C5 177°; C2-N4-C5-C6 79°; C6-N7-C8-C9 178°; N4 on C5 equatorial; C8 on N7 equatorial", "delta_e_kcal_per_mol": 0.73}
{"conformer": "5", "shape": "C1-C2-N4-C5 -17°; C2-N4-C5-C6 165°; C6-N7-C8-C9 71°; N4 on C5 equatorial; C8 on N7 equatorial", "delta_e_kcal_per_mol": 0.86}